# Enthalpies of isomers, calculated (isolated molecules, 298.15 K)

## C10H12F2O2 (±0.6 kcal/mol)

isomer	relative enthalpy (kcal/mol)
OCc1cccc(C[C@@H](O)C(F)F)c1	0.0
CCOc1ccc(OC)cc1C(F)F	15.1
FC(F)COCOCc1ccccc1	15.5
COc1ccc(COCC(F)F)cc1	19.2

## C10H12 (±0.5 kcal/mol)

isomer	relative enthalpy (kcal/mol)
Cc1cccc2c1CCC2	0.0
C=CCc1cccc(C)c1	18.2
Cc1cccc(C2CC2)c1	23.6
C=C(C)C1C=CC=CC=C1	51.6
C=C[C@@H]1CCC=C1C#CC	65.3
C#CC[C@@H]1CCC=C1C=C	67.2
C#C[C@H]1C=C[C@@H](CC)C=C1	68.3
CC#C/C=C\C=C\C1CC1	84.2
C#CC/C=C/C=C/C1CC1	91.5
C#CC/C=C(/C=C)C1CC1	93.0
C#CCC=C=CC1CCC1	105.3

## C8H13F3N2 (±0.6 kcal/mol)

isomer	relative enthalpy (kcal/mol)
FC(F)(F)[C@@]12CCCC[C@@H]1NCN2	0.0
FC(F)(F)N1CCN(C2CC2)CC1	25.8

## C12H15NS (±0.2 kcal/mol)

isomer	relative enthalpy (kcal/mol)
c1cc2c(cn1)[C@@H]1CCCC[C@@H]1SC2	0.0
c1cc2c(cn1)[C@@H]1CCCC[C@H]1SC2	0.8